# Conformers of CP(C)[C@H]1[C@H](O)CCCC[C@@]1(F)[C@@H](Br)Oc1ccccc1 (computed, gas phase, atoms numbered as in the SMILES, hydrogens last, ±0.4 kJ/mol)

conformer: shape | relative energy (kJ/mol)
- 1: C1-P2-C4-C5 78°; C4-C5-O6-H30 66°; C10-C11-C13-Br14 -57°; C11-C13-O15-C16 153°; C13-O15-C16-C17 -168° | 0.0
- 2: C1-P2-C4-C5 78°; C4-C5-O6-H30 69°; C10-C11-C13-Br14 -59°; C11-C13-O15-C16 165°; C13-O15-C16-C17 119° | 1.6
- 3: C1-P2-C4-C5 -179°; C4-C5-O6-H30 -57°; C10-C11-C13-Br14 -55°; C11-C13-O15-C16 162°; C13-O15-C16-C17 6° | 13.5
- 4: C1-P2-C4-C5 56°; C4-C5-O6-H30 178°; C10-C11-C13-Br14 -51°; C11-C13-O15-C16 159°; C13-O15-C16-C17 4° | 15.0
- 5: C1-P2-C4-C5 170°; C4-C5-O6-H30 63°; C10-C11-C13-Br14 67°; C11-C13-O15-C16 162°; C13-O15-C16-C17 -4° | 15.6